**Reaction enthalpies from bond strengths, calculated (gas phase, 298.15 K, bond dissociation enthalpies in kcal/mol, from a machine-learned potential, ±0.4 kcal/mol)**

CC(C)C(C)F + methane (C) -> CC(C)C(C)C + hydrogen fluoride (F); broken C-F in CC(C)C(C)F 115.3, C-H in methane (C) 104.7; formed C-C in CC(C)C(C)C 87.2, F-H in hydrogen fluoride (F) 136.3; ΔH 220.0 - 223.5 = -3.5 kcal/mol